Calculated conformers (isolated molecules, atoms numbered as in the SMILES, hydrogens last, ±0.4 kJ/mol)

**COC(=O)[C@H]1C[C@H]1/C=C/N(C)C**

conformer: shape, relative energy (kJ/mol)
- 1: C1-O2-C3-O4 0°; O2-C3-C5-C6 162°; C6-C7-C8-C9 -148°; C8-C9-N10-C11 9°, 0.0
- 2: C1-O2-C3-O4 0°; O2-C3-C5-C6 163°; C6-C7-C8-C9 -150°; C8-C9-N10-C11 8°, 0.0
- 3: C1-O2-C3-O4 0°; O2-C3-C5-C6 174°; C6-C7-C8-C9 -15°; C8-C9-N10-C11 -144°, 5.0
- 4: C1-O2-C3-O4 0°; O2-C3-C5-C6 171°; C6-C7-C8-C9 -21°; C8-C9-N10-C11 -145°, 5.1
- 5: C1-O2-C3-O4 -1°; O2-C3-C5-C6 178°; C6-C7-C8-C9 132°; C8-C9-N10-C11 -146°, 11.1

**COC(=O)[C@H]1C[C@@H]1/C=C/N(C)C**

- 1: C1-O2-C3-O4 0°; O2-C3-C5-C6 152°; C6-C7-C8-C9 150°; C8-C9-N10-C11 -8°, 0.0
- 2: C1-O2-C3-O4 0°; O2-C3-C5-C6 151°; C6-C7-C8-C9 27°; C8-C9-N10-C11 -146°, 1.3
- 3: C1-O2-C3-O4 0°; O2-C3-C5-C6 148°; C6-C7-C8-C9 34°; C8-C9-N10-C11 146°, 1.4
- 4: C1-O2-C3-O4 1°; O2-C3-C5-C6 -32°; C6-C7-C8-C9 29°; C8-C9-N10-C11 -8°, 6.3
- 5: C1-O2-C3-O4 0°; O2-C3-C5-C6 150°; C6-C7-C8-C9 -150°; C8-C9-N10-C11 -147°, 7.8

**COC(=O)[C@H]1C[C@H]1/C=C/S(C)(=O)=O**

- 1: C1-O2-C3-O4 0°; O2-C3-C5-C6 167°; C6-C7-C8-C9 -9°; C8-C9-S10-C11 -112°, 0.0
- 2: C1-O2-C3-O4 1°; O2-C3-C5-C6 161°; C6-C7-C8-C9 120°; C8-C9-S10-C11 107°, 6.9